## Computed conformers of Cn1ccnc1CNc1ccccc1 (isolated molecules, atoms numbered as in the SMILES, hydrogens last, from a machine-learned potential, ±0.4 kJ/mol)

conformer  shape                                                   ΔE (kJ/mol)
1          N5-C6-C7-N8 106°; C6-C7-N8-C9 -179°; C7-N8-C9-C10 -19°  0.0
2          N5-C6-C7-N8 125°; C6-C7-N8-C9 -79°; C7-N8-C9-C10 -164°  0.3
3          N5-C6-C7-N8 129°; C6-C7-N8-C9 -76°; C7-N8-C9-C10 -168°  0.4
4          N5-C6-C7-N8 -123°; C6-C7-N8-C9 80°; C7-N8-C9-C10 -17°   0.8
5          N5-C6-C7-N8 88°; C6-C7-N8-C9 74°; C7-N8-C9-C10 64°      3.1